# Heats of reaction, calculated (gas phase, 298.15 K, ±0.7 kcal/mol)

reaction                                                                                           type                                             heat of reaction (kcal/mol)
2-cyanopyridine, N#Cc1ccccn1 + nitric acid, O[N+](=O)[O-] -> N#Cc1cc([N+](=O)[O-])ccn1 + water, O  nitration of the aromatic ring with nitric acid  -25.5
N#Cc1cccnc1O + nitric acid, O[N+](=O)[O-] -> N#Cc1ccc([N+](=O)[O-])nc1O + water, O                 nitration of the aromatic ring with nitric acid  -26.0
N#Cc1cccnc1O + nitric acid, O[N+](=O)[O-] -> N#Cc1cc([N+](=O)[O-])cnc1O + water, O                 nitration of the aromatic ring with nitric acid  -26.3